## Computed bond dissociation enthalpies of CP(C)c1nnsn1 (gas phase, 298.15 K, from a machine-learned potential, ±0.02 eV)

bond  radicals formed         bond dissociation enthalpy (eV)
C-H   [CH2]P(C)c1nnsn1 + [H]  4.278
C-P   C[P]C + [c]1nnsn1       3.967
C-P   [CH3] + C[P]c1nnsn1     3.134